## Computed tautomers (isolated molecules, 298.15 K, ±1.5 kJ/mol)

| tautomer A | tautomer B | ΔH (A to B) (kJ/mol) | ΔG (A to B) (kJ/mol) |
| --- | --- | --- | --- |
| NC(O)=CC(=O)OCF | NC(=O)CC(=O)OCF | -24 | -27 |
| NC(=O)C=C(O)OCF | NC(=O)CC(=O)OCF | -37 | -40 |
| N=C(O)C=C(O)OCF | NC(=O)CC(=O)OCF | -95 | -99 |
| N=C(O)CC(=O)OCF | NC(=O)CC(=O)OCF | -53 | -54 |
| COC1CC=C(O)CC1 | COC1CCC(=O)CC1 | -41 | -41 |
| C=C(C)C=[N+]([O-])O | C=C(C)C[N+](=O)[O-] | -34 | -35 |
| C=C(O)NCC(C)S | CC(=O)NCC(C)S | -106 | -109 |
| CC(O)=NCC(C)S | CC(=O)NCC(C)S | -55 | -57 |
| CCN=C(O)CC#N | CCNC(=O)CC#N | -69 | -71 |
| CCNC(O)=CC#N | CCNC(=O)CC#N | -62 | -63 |
| C#CC1=CSC(=C)N1 | C#Cc1csc(C)n1 | -92 | -93 |
| NCCC=CC=C(O)O | NCCC=CCC(=O)O | -94 | -86 |
| N=C1N=CC(=O)CN1 | Nc1ncc(O)cn1 | -95 | -94 |
| NC1=NCC(=O)C=N1 | Nc1ncc(O)cn1 | -78 | -76 |
| NCc1cc(=O)nn[nH]1 | NCc1cc(O)nnn1 | -11 | -10 |
| NCC1=NN=NC(=O)C1 | NCc1cc(O)nnn1 | -93 | -90 |
| NCc1cc(=O)[nH]nn1 | NCc1cc(O)nnn1 | 21 | 21 |
| Fc1ccc(=S)[nH]c1 | Fc1ccc(S)nc1 | -18 | -19 |
| O=CCC1CCC1 | OC=CC1CCC1 | 35 | 35 |
| OC(O)=CC[SiH3] | O=C(O)CC[SiH3] | -104 | -104 |